Distorted molecules: calculated positions (Å) and forces (eV/Å, ±0.009); atoms in the order of the SMILES, hydrogens last

C[S@](=O)[C@H]1O[C@H]1CO

Energy above the relaxed shape: 1.128 eV

atom	x (Å)	y (Å)	z (Å)	Fx (eV/Å)	Fy (eV/Å)	Fz (eV/Å)
C1	-0.362	-0.792	2.232	-2.230	-3.050	0.754
S2	-0.419	-1.429	0.558	2.279	-0.282	0.677
O3	1.050	-1.658	0.185	-1.967	0.555	0.015
C4	-1.092	0.103	-0.025	3.138	2.718	-2.168
O5	-0.566	1.388	0.374	0.070	-1.156	-1.322
C6	-0.384	0.966	-1.097	-0.871	0.767	3.078
C7	1.066	0.848	-1.525	-4.750	-2.138	-4.293
O8	1.036	-0.361	-2.322	0.204	2.580	-2.478
H9	-1.411	-0.660	2.539	0.232	0.407	-0.184
H10	0.218	0.038	2.406	1.286	1.979	-0.190
H11	-0.041	-1.618	2.869	0.317	-0.010	-0.187
H12	-2.130	0.132	-0.041	-1.844	-0.470	-0.084
H13	-1.052	1.552	-1.718	0.028	-0.219	-0.105
H14	1.339	1.620	-2.217	0.256	0.562	0.137
H15	1.629	0.684	-0.751	3.425	-0.260	4.295
H16	1.155	-1.097	-1.790	0.428	-1.983	2.055

CC(=O)C[C@@H]1C=C[C@H]([SiH3])C=C1

Energy above the relaxed shape: 3.647 eV

atom	x (Å)	y (Å)	z (Å)	Fx (eV/Å)	Fy (eV/Å)	Fz (eV/Å)
C1	-2.759	-0.768	-2.349	5.501	2.769	0.105
C2	-2.138	-1.209	-1.034	0.097	-2.839	-2.584
O3	-2.075	-2.419	-0.769	-0.224	1.921	0.188
C4	-1.500	-0.163	-0.308	-1.403	-0.147	6.676
C5	-0.632	-0.553	0.940	0.145	-3.587	-1.540
C6	-0.232	0.538	1.844	-2.082	-0.725	-0.744
C7	0.979	1.013	1.910	1.971	2.709	3.104
C8	2.226	0.463	1.254	-5.495	1.038	-4.023
Si9	2.562	1.816	-0.152	1.423	-1.645	-0.424
C10	1.787	-0.842	0.591	3.980	-1.053	-1.799
C11	0.564	-1.357	0.400	1.826	11.179	5.929
H12	-3.325	0.121	-2.251	-0.665	0.636	-0.303
H13	-3.104	-1.547	-2.828	-2.934	-3.804	-2.023
H14	-1.797	-0.580	-3.178	-2.256	0.152	2.618
H15	-2.266	0.425	0.247	-0.378	-0.170	-0.793
H16	-0.950	0.553	-0.705	2.189	2.934	-3.269
H17	-1.220	-1.333	1.438	-0.203	0.378	0.424
H18	-1.027	0.946	2.460	0.120	0.226	-0.086
H19	1.028	1.892	2.691	0.578	-1.616	-1.623
H20	3.004	0.357	1.866	3.092	-0.350	2.452
H21	3.860	1.360	-0.941	-1.195	0.524	0.710
H22	1.459	1.874	-1.172	0.211	-0.015	0.584
H23	2.837	3.119	0.473	-0.128	0.096	-0.004
H24	2.772	-1.372	0.071	-2.716	0.910	1.396
H25	0.482	-2.157	-0.006	-1.457	-9.521	-4.972

CC(=O)C[C@H](N)C(=O)NCC(=O)O

Energy above the relaxed shape: 0.555 eV

atom	x (Å)	y (Å)	z (Å)	Fx (eV/Å)	Fy (eV/Å)	Fz (eV/Å)
C1	3.304	-2.274	-1.523	1.315	0.063	0.498
C2	1.962	-1.738	-1.475	-5.666	-3.128	-5.208
O3	1.060	-2.251	-2.315	3.660	2.086	3.388
C4	1.525	-0.697	-0.565	0.403	0.837	1.034
C5	0.054	-0.316	-0.606	-0.044	-0.184	-0.268
N6	-0.396	0.327	-1.836	-0.005	0.021	0.038
C7	-0.302	0.517	0.620	0.049	0.030	0.001
O8	0.206	0.316	1.710	0.028	-0.023	0.035
N9	-1.237	1.474	0.406	-0.018	-0.013	-0.054
C10	-1.851	2.109	1.531	-0.012	-0.016	0.038
C11	-2.855	1.210	2.223	-0.008	-0.014	-0.002
O12	-3.225	0.139	1.829	0.009	0.012	0.001
O13	-3.306	1.786	3.354	0.024	0.023	-0.014
H14	3.470	-2.823	-0.596	0.207	-0.047	0.056
H15	4.000	-1.436	-1.530	0.294	-0.085	0.043
H16	3.489	-2.928	-2.369	-0.274	0.105	0.010
H17	2.153	0.176	-0.773	-0.005	0.171	0.184
H18	1.797	-1.025	0.441	-0.023	0.210	0.190
H19	-0.535	-1.230	-0.502	0.026	-0.002	0.000
H20	0.243	1.067	-2.100	-0.007	-0.003	0.003
H21	-0.379	-0.359	-2.578	0.039	-0.033	0.016
H22	-1.701	1.435	-0.489	0.024	-0.001	0.017
H23	-1.090	2.381	2.259	0.002	0.002	-0.002
H24	-2.363	3.019	1.221	0.003	0.006	-0.013
H25	-3.939	1.170	3.742	-0.020	-0.016	0.009

C=C(C)Cc1cccc(-c2ccc(C#N)cc2)c1

Energy above the relaxed shape: 0.554 eV

atom	x (Å)	y (Å)	z (Å)	Fx (eV/Å)	Fy (eV/Å)	Fz (eV/Å)
C1	3.308	-0.644	2.135	-0.139	1.217	-1.287
C2	2.368	0.257	2.447	0.192	-0.601	1.062
C3	1.494	0.118	3.678	-0.919	-3.944	-1.710
C4	2.179	1.515	1.679	-0.782	0.303	0.563
C5	0.816	1.589	1.055	-1.100	-0.114	0.115
C6	-0.163	2.537	1.431	3.047	-0.016	0.725
C7	-1.366	2.540	0.807	-2.836	2.494	0.814
C8	-1.738	1.621	-0.137	1.446	-1.105	-0.170
C9	-0.799	0.628	-0.502	-0.649	0.293	0.164
C10	-1.158	-0.388	-1.509	0.045	-0.450	-0.425
C11	-0.680	-1.708	-1.384	-1.098	0.409	-0.481
C12	-1.054	-2.682	-2.311	0.351	1.422	-0.164
C13	-1.780	-2.296	-3.439	-0.454	-0.334	-0.292
C14	-2.127	-3.288	-4.424	0.164	0.216	0.141
N15	-2.393	-4.077	-5.228	-0.053	-0.096	-0.069
C16	-2.239	-0.981	-3.612	0.624	-0.795	1.339
C17	-1.962	-0.059	-2.627	0.769	0.340	0.534
C18	0.447	0.615	0.131	0.459	-0.205	-0.538
H19	3.927	-0.499	1.243	-0.189	-0.015	0.361
H20	3.473	-1.527	2.678	0.058	-0.939	0.745
H21	1.648	0.894	4.327	0.353	1.892	1.782
H22	1.657	-0.904	4.183	0.024	1.675	-0.583
H23	0.416	0.086	3.385	0.710	0.310	0.158
H24	2.913	1.575	0.926	0.948	0.130	-0.976
H25	2.315	2.372	2.341	0.003	0.060	0.067
H26	0.190	3.279	2.181	-0.821	-0.413	-0.618
H27	-2.121	3.353	1.101	1.132	-1.331	-0.437
H28	-2.720	1.609	-0.531	-0.721	0.074	-0.426
H29	-0.134	-1.970	-0.508	0.410	-0.223	0.374
H30	-0.689	-3.670	-2.221	0.110	-0.857	0.094
H31	-2.831	-0.721	-4.437	-0.575	0.243	-1.049
H32	-2.265	0.970	-2.758	-0.140	0.020	0.048
H33	1.188	-0.143	-0.160	-0.370	0.341	0.141

O=C(O)CC(=O)/C=C(\O)CF

Energy above the relaxed shape: 2.175 eV

atom	x (Å)	y (Å)	z (Å)	Fx (eV/Å)	Fy (eV/Å)	Fz (eV/Å)
O1	-1.537	3.421	-2.040	-1.486	1.805	-0.839
C2	-0.655	2.701	-1.734	-1.160	-2.067	1.481
O3	0.553	2.815	-2.154	3.980	-2.030	0.773
C4	-1.003	1.539	-0.817	0.538	-2.805	1.407
C5	0.181	0.426	-0.328	-10.208	5.359	-1.192
O6	1.214	0.616	-0.771	10.266	0.694	-3.051
C7	-0.275	-0.542	0.432	-1.894	-5.380	4.909
C8	0.675	-1.463	0.951	-7.319	0.420	-0.577
O9	1.853	-1.467	0.618	4.850	1.430	-1.719
C10	0.225	-2.614	1.765	1.442	-2.244	1.193
F11	-1.107	-2.659	2.090	0.388	0.486	-0.288
H12	1.133	2.039	-1.684	-1.676	2.127	-1.421
H13	-1.467	1.883	0.115	0.163	0.278	-0.299
H14	-1.781	0.866	-1.256	0.542	0.825	-0.079
H15	-1.367	-0.675	0.750	1.976	0.455	-0.608
H16	1.926	-0.628	0.018	0.658	-0.908	0.329
H17	0.848	-2.560	2.690	-0.650	-0.121	-0.265
H18	0.511	-3.631	1.307	-0.409	1.675	0.247

C=Cc1cnc[nH]1

Energy above the relaxed shape: 2.172 eV

atom	x (Å)	y (Å)	z (Å)	Fx (eV/Å)	Fy (eV/Å)	Fz (eV/Å)
C1	-0.571	0.851	-2.049	-0.355	0.644	-1.715
C2	0.367	0.170	-1.380	-0.580	2.036	-6.477
C3	0.147	-0.042	-0.134	6.209	-6.567	12.051
C4	1.224	-0.874	0.798	-2.576	1.764	-1.379
N5	0.780	-0.979	2.094	0.698	0.093	-1.776
C6	-0.374	-0.357	2.106	-0.012	0.103	-0.379
N7	-0.697	0.143	0.884	-2.705	1.790	-1.203
H8	-1.475	1.210	-1.574	0.004	-0.005	0.017
H9	-0.456	1.068	-3.099	-0.122	0.082	-0.062
H10	1.252	-0.167	-1.904	0.002	-0.113	0.416
H11	2.161	-1.300	0.486	0.073	-0.003	-0.134
H12	-1.015	-0.239	2.962	-0.082	0.077	-0.110
H13	-1.527	0.657	0.655	-0.553	0.097	0.749